Molecules relaxed and distorted: computed positions (pm); atoms in the order of the SMILES, hydrogens last

CS(=O)(=O)[C@H](F)CCN:

Relaxed:
Positions:
C1 -178.0 47.6 -239.5
S2 -148.1 -58.0 -101.6
O3 -123.6 -190.4 -150.3
O4 -248.8 -34.7 -2.0
C5 5.0 7.5 -33.1
F6 98.6 11.1 -134.7
C7 52.9 -80.0 79.9
C8 173.0 -18.1 149.9
N9 135.5 110.2 208.8
H10 -189.0 149.8 -204.1
H11 -270.9 12.5 -283.7
H12 -95.9 38.0 -309.7
H13 -14.3 109.6 -0.3
H14 77.5 -178.4 39.9
H15 -29.5 -92.3 150.5
H16 211.8 -90.2 222.5
H17 251.8 -0.1 77.0
H18 74.9 96.1 288.6
H19 217.0 159.5 242.2

232 zJ higher:
Positions:
C1 -178.0 47.6 -239.5
S2 -148.1 -58.0 -101.6
O3 -118.8 -216.8 -160.2
O4 -248.8 -34.7 -2.0
C5 5.0 7.5 -33.1
F6 98.6 11.1 -134.7
C7 52.9 -80.0 79.9
C8 173.0 -18.1 149.9
N9 135.5 110.2 208.8
H10 -189.0 149.8 -204.1
H11 -270.9 12.5 -283.7
H12 -95.9 38.0 -309.7
H13 -14.3 109.6 -0.3
H14 77.5 -178.4 39.9
H15 -29.5 -92.3 150.5
H16 211.8 -90.2 222.5
H17 251.8 -0.1 77.0
H18 74.9 96.1 288.6
H19 217.0 159.5 242.2

P/C=C\[C@H]1CO1:

Relaxed:
Positions:
P1 236.6 47.7 -11.4
C2 106.9 -56.2 -86.8
C3 -19.1 -61.1 -41.7
C4 -73.3 14.2 72.5
C5 -214.9 52.0 75.0
O6 -168.5 -58.1 152.5
H7 340.9 -47.1 -20.4
H8 276.6 113.5 -129.9
H9 132.5 -117.4 -172.4
H10 -90.7 -126.2 -90.8
H11 -3.8 74.1 130.0
H12 -278.1 25.4 -8.8
H13 -245.1 138.9 132.0

186 zJ higher:
Positions:
P1 231.9 54.6 -6.3
C2 111.4 -53.4 -81.3
C3 -23.6 -61.9 -40.8
C4 -62.9 17.9 74.2
C5 -224.0 47.8 79.7
O6 -165.1 -62.1 150.3
H7 326.7 -41.0 -21.8
H8 267.0 116.5 -135.2
H9 126.4 -126.7 -163.2
H10 -94.4 -131.5 -86.5
H11 -2.5 81.1 136.8
H12 -275.1 28.4 -15.7
H13 -246.0 125.3 137.2

CO[C@H](O)[C@@H](O)C[Si](C)(C)C:

Relaxed:
Positions:
C1 111.6 429.2 -70.0
O2 44.7 315.9 -17.3
C3 94.9 194.3 -67.2
O4 78.8 184.1 -205.6
C5 17.7 85.7 6.5
O6 -119.5 97.2 -31.4
C7 64.9 -54.3 -26.5
Si8 -41.3 -192.0 46.6
C9 62.4 -347.6 49.6
C10 -193.3 -221.5 -57.3
C11 -90.0 -145.5 220.9
H12 218.2 425.2 -46.0
H13 67.6 516.5 -23.1
H14 99.7 435.1 -178.1
H15 202.5 187.6 -48.3
H16 -14.1 162.9 -220.1
H17 28.0 104.9 113.8
H18 -146.8 186.4 -8.0
H19 70.5 -66.0 -135.0
H20 167.0 -65.9 11.3
H21 150.1 -335.7 113.5
H22 97.4 -373.7 -50.4
H23 4.7 -432.1 87.6
H24 -256.5 -132.8 -58.9
H25 -166.2 -245.3 -160.3
H26 -251.6 -305.1 -18.2
H27 -2.4 -126.2 283.1
H28 -152.1 -55.9 221.0
H29 -147.1 -225.6 268.2

818 zJ higher:
Positions:
C1 103.7 436.6 -71.3
O2 31.4 314.3 -12.6
C3 89.6 200.5 -74.4
O4 76.0 183.3 -199.5
C5 9.6 79.2 19.9
O6 -113.5 89.1 -18.1
C7 73.0 -58.8 -23.9
Si8 -38.5 -191.9 32.2
C9 59.8 -350.4 55.9
C10 -186.9 -217.5 -45.9
C11 -81.3 -145.8 224.0
H12 220.1 405.3 -52.7
H13 63.0 517.8 -21.3
H14 100.0 427.9 -177.9
H15 198.4 183.9 -52.0
H16 -25.5 160.8 -226.2
H17 39.4 102.5 114.2
H18 -143.8 193.4 -12.3
H19 72.5 -60.8 -132.5
H20 161.6 -77.3 12.3
H21 160.6 -332.8 114.1
H22 94.0 -380.0 -50.0
H23 14.2 -435.0 81.2
H24 -252.7 -138.7 -62.6
H25 -151.4 -252.4 -175.6
H26 -257.6 -304.5 -27.2
H27 0.5 -129.5 285.8
H28 -144.7 -55.6 230.2
H29 -151.1 -220.8 270.5

C/N=C(/CCN)[Si](C)(C)C:

Relaxed:
Positions:
C1 -27.3 -232.9 -87.7
N2 -45.8 -158.1 35.0
C3 -11.1 -35.1 41.9
C4 -31.9 34.9 174.8
C5 -96.6 -49.7 282.9
N6 -235.5 -79.4 247.9
Si7 65.0 72.2 -98.0
C8 85.8 246.1 -32.6
C9 234.0 8.0 -146.2
C10 -49.6 80.2 -245.6
H11 -124.6 -266.5 -123.3
H12 22.3 -178.3 -168.2
H13 31.3 -322.0 -65.2
H14 65.7 70.7 209.5
H15 -92.7 124.4 158.4
H16 -36.1 -139.5 298.8
H17 -96.6 7.3 375.9
H18 -282.3 -122.6 326.5
H19 -234.4 -147.4 173.2
H20 -9.9 291.4 -6.3
H21 132.0 308.3 -109.6
H22 149.8 249.6 55.6
H23 230.6 -92.4 -188.2
H24 279.0 74.0 -220.5
H25 300.3 5.7 -59.5
H26 -55.4 -13.6 -300.6
H27 -150.7 106.7 -214.0
H28 -15.3 157.6 -314.6

74 zJ higher:
Positions:
C1 -27.3 -232.9 -87.7
N2 -43.1 -148.2 35.5
C3 -11.1 -35.1 41.9
C4 -31.9 34.9 174.8
C5 -96.6 -49.7 282.9
N6 -235.5 -79.4 247.9
Si7 65.0 72.2 -98.0
C8 85.8 246.1 -32.6
C9 234.0 8.0 -146.2
C10 -49.6 80.2 -245.6
H11 -124.6 -266.5 -123.3
H12 22.3 -178.3 -168.2
H13 31.3 -322.0 -65.2
H14 65.7 70.7 209.5
H15 -92.7 124.4 158.4
H16 -36.1 -139.5 298.8
H17 -96.6 7.3 375.9
H18 -282.3 -122.6 326.5
H19 -234.4 -147.4 173.2
H20 -9.9 291.4 -6.3
H21 132.0 308.3 -109.6
H22 149.8 249.6 55.6
H23 230.6 -92.4 -188.2
H24 279.0 74.0 -220.5
H25 300.3 5.7 -59.5
H26 -55.4 -13.6 -300.6
H27 -150.7 106.7 -214.0
H28 -15.3 157.6 -314.6

CC(C)C[C@H](O)[C@H](O)S(C)(=O)=O:

814 zJ higher:
Positions:
C1 -255.1 21.9 149.5
C2 -241.6 64.8 10.6
C3 -266.8 214.1 2.7
C4 -63.2 52.9 -13.7
C5 -22.1 -91.5 -29.9
O6 -0.3 -156.0 99.7
C7 123.5 -103.6 -101.2
O8 167.7 -241.3 -97.3
S9 235.4 9.8 -31.5
C10 392.1 -63.2 -86.5
O11 231.9 -2.4 118.3
O12 225.1 140.8 -85.0
H13 -203.3 58.8 245.6
H14 -240.6 -101.1 176.8
H15 -364.7 12.0 177.1
H16 -273.5 8.3 -57.8
H17 -227.7 247.2 -105.3
H18 -381.3 223.5 18.0
H19 -212.6 267.6 77.7
H20 -10.2 99.9 62.2
H21 -39.6 102.7 -114.4
H22 -85.3 -130.3 -79.2
H23 62.3 -94.4 147.5
H24 116.7 -71.3 -214.3
H25 128.5 -277.6 -18.3
H26 398.0 -153.0 -35.4
H27 472.0 26.5 -54.2
H28 384.5 -47.7 -204.6

Relaxed:
Positions:
C1 -259.3 11.4 155.2
C2 -221.4 64.8 17.4
C3 -265.2 210.1 3.6
C4 -71.7 54.0 -11.6
C5 -19.8 -88.5 -24.4
O6 -6.1 -157.5 99.2
C7 113.3 -101.6 -100.2
O8 159.3 -233.2 -94.6
S9 239.0 8.2 -27.8
C10 391.3 -57.6 -87.4
O11 235.2 -10.9 115.3
O12 222.0 140.1 -81.7
H13 -206.4 67.2 232.8
H14 -234.1 -93.7 166.7
H15 -366.2 23.9 172.4
H16 -274.2 5.8 -58.2
H17 -244.1 248.9 -96.0
H18 -372.0 220.6 22.4
H19 -212.3 272.7 75.7
H20 -15.2 106.6 65.8
H21 -50.1 106.4 -105.1
H22 -91.2 -147.9 -81.9
H23 57.5 -107.5 152.1
H24 103.6 -70.5 -204.2
H25 125.4 -267.8 -10.7
H26 403.5 -159.1 -51.3
H27 467.8 8.4 -47.1
H28 391.2 -53.6 -196.0

O=C(O)CC(=O)[C@H](O)c1ccc(C(F)(F)F)cc1:

Relaxed:
Positions:
O1 75.7 -13.2 333.2
C2 -38.7 -33.3 302.6
O3 -107.8 -141.3 342.9
C4 -125.1 55.5 216.8
C5 -57.1 181.2 167.9
O6 -106.6 289.9 188.0
C7 72.5 172.0 87.2
O8 104.3 298.7 36.8
C9 58.0 71.0 -24.3
C10 107.8 -58.1 -9.5
C11 89.5 -152.5 -110.0
C12 21.4 -117.1 -225.6
C13 4.9 -216.6 -336.6
F14 -112.2 -201.8 -399.5
F15 10.8 -342.6 -292.4
F16 100.6 -203.3 -429.5
C17 -27.5 12.2 -241.9
C18 -9.3 105.9 -141.4
H19 -48.2 -193.2 398.2
H20 -213.7 83.8 273.3
H21 -158.0 -3.5 131.0
H22 149.4 136.9 156.5
H23 44.2 360.6 80.4
H24 161.8 -84.7 80.5
H25 128.4 -252.7 -98.5
H26 -79.9 39.0 -332.6
H27 -45.3 207.0 -153.5

39 zJ higher:
Positions:
O1 75.7 -13.2 333.2
C2 -38.7 -33.3 302.6
O3 -107.8 -141.3 342.9
C4 -125.1 55.5 216.8
C5 -57.1 181.2 167.9
O6 -106.6 289.9 188.0
C7 78.7 169.1 92.7
O8 104.3 298.7 36.8
C9 58.0 71.0 -24.3
C10 107.8 -58.1 -9.5
C11 89.5 -152.5 -110.0
C12 21.4 -117.1 -225.6
C13 4.9 -216.6 -336.6
F14 -112.2 -201.8 -399.5
F15 10.8 -342.6 -292.4
F16 100.6 -203.3 -429.5
C17 -27.5 12.2 -241.9
C18 -9.3 105.9 -141.4
H19 -48.2 -193.2 398.2
H20 -213.7 83.8 273.3
H21 -158.0 -3.5 131.0
H22 149.4 136.9 156.5
H23 44.2 360.6 80.4
H24 161.8 -84.7 80.5
H25 128.4 -252.7 -98.5
H26 -79.9 39.0 -332.6
H27 -45.3 207.0 -153.5